A relaxed molecule: calculated positions (bohr); atoms in no particular order

Positions:
O1 -0.370 4.384 3.732
C2 3.140 -0.820 1.229
N3 -0.501 1.176 0.767
H4 0.554 -1.196 -6.251
C5 -2.860 -3.432 -4.895
C6 -2.596 -3.762 -2.011
H7 2.879 6.225 4.896
C8 0.938 -0.816 -0.132
H9 1.475 4.187 7.175
H10 1.472 -3.911 -2.536
H11 4.486 1.729 4.363
H12 -2.677 -5.658 -1.219
H13 -3.932 -2.562 -0.998
C14 0.776 2.383 2.647
C15 3.061 1.216 3.011
H16 -2.147 -5.080 -5.899
C17 0.034 -2.477 -2.190
H18 -0.016 7.095 6.376
H19 -1.702 0.516 -4.465
H20 4.662 -2.148 0.981
H21 -4.709 -2.938 -5.645
C22 -0.839 -1.336 -4.747
H23 -2.220 1.695 0.160
C24 1.094 5.529 5.658

SMILES: COc1ccc(C2CCC2)[nH]1